## Heats of reaction (computed, isolated molecules, 298.15 K, machine-learned potential, ±0.6 kcal/mol)

reaction: type | reaction enthalpy (kcal/mol) | ΔG (kcal/mol)
- CC(=O)OC[SiH2]C(C)=O + hydrogen, [H][H] → CC(=O)OC[SiH2]C(C)O: hydrogenation of the C=O bond | -17.6 | -8.1
- CC(=O)OC[SiH2]C(C)=O + hydroxylamine, NO → CC(=O)OC[SiH2]C(C)=NO + water, O: oxime formation | -16.6 | -14.6
- CC(=O)OC[SiH2]C(C)=O + chlorine, ClCl → CC(=O)[SiH2]COC(=O)CCl + hydrogen chloride, Cl: chlorination of a saturated carbon | -22.5 | -21.6
- CC(=O)OC[SiH2]C(C)=O + water, O → CC(=O)OC[SiH2]C(C)(O)O: hydration of the carbonyl group | -6.7 | 5.5
- CC(=O)NCC=Cc1cccc(F)c1 + hydrogen bromide, Br → CC(=O)NCC(Br)Cc1cccc(F)c1: addition of hydrogen bromide to the C=C bond | -17.9 | -6.3
- CC(=O)NCC=Cc1cccc(F)c1 + hydrogen bromide, Br → CC(=O)NCCC(Br)c1cccc(F)c1: addition of hydrogen bromide to the C=C bond | -15.7 | -4.3
- CC(=O)NCC=Cc1cccc(F)c1 + hydrogen, [H][H] → CC(=O)NCCCc1cccc(F)c1: hydrogenation of the C=C bond | -28.0 | -18.4
- CC(=O)NCC=Cc1cccc(F)c1 + chlorine, ClCl → CC(=O)NCC=Cc1ccc(Cl)c(F)c1 + hydrogen chloride, Cl: chlorination of the aromatic ring | -26.7 | -26.1
- COC(C)(C#N)OC + chlorine, ClCl → COC(C)(C#N)OCCl + hydrogen chloride, Cl: chlorination of a saturated carbon | -29.8 | -29.0
- COC(C)(C#N)OC + chlorine, ClCl → COC(C#N)(CCl)OC + hydrogen chloride, Cl: chlorination of a saturated carbon | -24.8 | -24.2
- COC(C)(C#N)OC + water, O → COC(C)(OC)C(N)=O: addition of water to the C≡N bond | -22.2 | -10.7
- COC(C)(C#N)OC + methane, C → ethane, CC + COC(C#N)OC: exchange of groups with methane | 7.6 | 6.3
- NCCC(F)C1CCC1 + chlorine, ClCl → NCCC(F)(Cl)C1CCC1 + hydrogen chloride, Cl: chlorination of a saturated carbon | -33.0 | -31.8
- NCCC(F)C1CCC1 + hydrogen, [H][H] → CCCCC(F)CCN: opening of the four-membered ring with hydrogen | -34.0 | -27.2
- NCCC(F)C1CCC1 + methane, C → CC(F)C1CCC1 + ethylamine, CCN: exchange of groups with methane | 2.6 | 0.6
- NCCC(F)C1CCC1 + chlorine, ClCl → NC(Cl)CC(F)C1CCC1 + hydrogen chloride, Cl: chlorination of a saturated carbon | -36.4 | -35.7
- COC(=O)C(=N)CS(C)=O + chlorine, ClCl → CS(=O)CC(=N)C(=O)OCCl + hydrogen chloride, Cl: chlorination of a saturated carbon | -27.6 | -26.7
- COC(=O)C(=N)CS(C)=O + water, O → methanol, CO + CS(=O)CC(=N)C(=O)O: hydrolysis of the C(=O)-O bond | 2.8 | 1.9
- COC(=O)C(=N)CS(C)=O + methane, C → methyl acetate, COC(C)=O + CS(=O)CC=N: exchange of groups with methane | 4.3 | 0.7
- COC(=O)C(=N)CS(C)=O + methane, C → COC(=O)C(C)=N + dimethyl sulfoxide, CS(C)=O: exchange of groups with methane | 2.2 | -0.4
- O=CCC=NCC(F)(F)F + hydrogen, [H][H] → OCCC=NCC(F)(F)F: hydrogenation of the C=O bond | -20.5 | -11.1
- O=CCC=NCC(F)(F)F + methane, C → CC(F)(F)F + CN=CCC=O: exchange of groups with methane | 0.3 | -1.4
- O=CCC=NCC(F)(F)F + hydrogen peroxide, OO → O=C(O)CC=NCC(F)(F)F + water, O: oxidation of the C(=O)-H group with hydrogen peroxide | -88.6 | -87.2
- O=CCC=NCC(F)(F)F + hydrogen, [H][H] → O=CCCNCC(F)(F)F: hydrogenation of the C=N bond | -21.4 | -11.9
- Cc1ccc(-c2ccc[nH]2)cc1 + nitric acid, O[N+](=O)[O-] → Cc1ccc(-c2ccc[nH]2)cc1[N+](=O)[O-] + water, O: nitration of the aromatic ring with nitric acid | -29.2 | -26.9
- Cc1ccc(-c2ccc[nH]2)cc1 + chlorine, ClCl → ClCc1ccc(-c2ccc[nH]2)cc1 + hydrogen chloride, Cl: chlorination of a saturated carbon | -27.4 | -26.4
- Cc1ccc(-c2ccc[nH]2)cc1 + chlorine, ClCl → Cc1ccc(-c2ccc[nH]2)cc1Cl + hydrogen chloride, Cl: chlorination of the aromatic ring | -30.4 | -29.2
- Cc1ccc(-c2ccc[nH]2)cc1 + chlorine, ClCl → Cc1ccc(-c2ccc(Cl)[nH]2)cc1 + hydrogen chloride, Cl: chlorination of the aromatic ring | -27.2 | -26.7
- C#CBCc1ccc(F)cc1 + methane, C → C#CBC + Cc1ccc(F)cc1: exchange of groups with methane | 1.4 | -2.0
- C#CBCc1ccc(F)cc1 + chlorine, ClCl → C#CBCc1ccc(F)cc1Cl + hydrogen chloride, Cl: chlorination of the aromatic ring | -30.3 | -29.3
- C#CBCc1ccc(F)cc1 + nitric acid, O[N+](=O)[O-] → C#CBCc1ccc(F)c([N+](=O)[O-])c1 + water, O: nitration of the aromatic ring with nitric acid | -23.6 | -22.3
- O=[N+]([O-])C1C=CC=CC=C1 + ethylene, C=C → O=[N+]([O-])C1C=CC2C=CC1CC2: Diels-Alder reaction with ethylene | -30.2 | -16.6
- O=[N+]([O-])C1C=CC=CC=C1 + bromine, BrBr → O=[N+]([O-])C1C=CC=CC(Br)C1Br: addition of bromine to the C=C bond | -20.0 | -8.6
- O=[N+]([O-])C1C=CC=CC=C1 + hydrogen bromide, Br → O=[N+]([O-])C1C=CC=CC(Br)C1: addition of hydrogen bromide to the C=C bond | -10.8 | -0.2
- O=[N+]([O-])C1C=CC=CC=C1 + 3 hydrogen, [H][H] → NC1C=CC=CC=C1 + 2 water, O: reduction of the nitro group with hydrogen | -105.1 | -101.6
- OCCC(Cl)CCB(O)O + chlorine, ClCl → OCCC(Cl)C(Cl)CB(O)O + hydrogen chloride, Cl: chlorination of a saturated carbon | -29.0 | -29.4
- OCCC(Cl)CCB(O)O → OCC=CCCB(O)O + hydrogen chloride, Cl: loss of hydrogen chloride | 17.4 | 5.4
- OCCC(Cl)CCB(O)O + chlorine, ClCl → OCCC(Cl)(Cl)CCB(O)O + hydrogen chloride, Cl: chlorination of a saturated carbon | -26.1 | -26.6
- OCCC(Cl)CCB(O)O + methane, C → CB(O)O + CCC(Cl)CCO: exchange of groups with methane | 1.7 | -2.6
- CC(=O)OCCC(CN)CC(C)C + water, O → acetic acid, CC(=O)O + CC(C)CC(CN)CCO: hydrolysis of the C(=O)-O bond | 4.8 | 3.3
- CC(=O)OCCC(CN)CC(C)C + chlorine, ClCl → CC(=O)OCC(Cl)C(CN)CC(C)C + hydrogen chloride, Cl: chlorination of a saturated carbon | -30.1 | -29.7
- CC(=O)OCCC(CN)CC(C)C + methane, C → ethane, CC + CC(C)CC(CN)CCOC=O: exchange of groups with methane | 11.7 | 10.4
- CC(=O)OCCC(CN)CC(C)C + chlorine, ClCl → CC(=O)OCCC(CN)CC(C)CCl + hydrogen chloride, Cl: chlorination of a saturated carbon | -28.8 | -28.5
- CC(CS(C)(=O)=O)C1CC1 + chlorine, ClCl → CC(C1CC1)C(Cl)S(C)(=O)=O + hydrogen chloride, Cl: chlorination of a saturated carbon | -26.8 | -26.0
- CC(CS(C)(=O)=O)C1CC1 + hydrogen, [H][H] → CC(C)C(C)CS(C)(=O)=O: opening of the three-membered ring with hydrogen | -35.7 | -27.6
- CC(CS(C)(=O)=O)C1CC1 + methane, C → methylcyclopropane, CC1CC1 + CCCS(C)(=O)=O: exchange of groups with methane | 4.6 | 1.9
- CC(CS(C)(=O)=O)C1CC1 + chlorine, ClCl → CC(CS(=O)(=O)CCl)C1CC1 + hydrogen chloride, Cl: chlorination of a saturated carbon | -23.2 | -22.5